Computed conformers of c1cc(CN[C@H]2C[C@@H]3CCC[C@@H]3C2)c2nccnc2c1 (isolated molecules, atoms numbered as in the SMILES, hydrogens last, ±0.1 kcal/mol):

conformer	shape	ΔE (kcal/mol)
1	C2-C3-C4-N5 114°; C3-C4-N5-C6 -55°; C4-N5-C6-C7 175°	0.00
2	C2-C3-C4-N5 -112°; C3-C4-N5-C6 55°; C4-N5-C6-C7 70°	0.06
3	C2-C3-C4-N5 113°; C3-C4-N5-C6 -53°; C4-N5-C6-C7 177°	0.85
4	C2-C3-C4-N5 -11°; C3-C4-N5-C6 174°; C4-N5-C6-C7 167°	1.32